# Calculated electron affinities of radicals (gas phase, 298.15 K, ±2 kJ/mol)

| radical | anion | electron affinity (kJ/mol) |
| --- | --- | --- |
| OCC1[N]C2OCCCC2CO1 | OCC1[N-]C2OCCCC2CO1 | 194.3 |
| [O]CC1NC2OCCCC2CO1 | [O-]CC1NC2OCCCC2CO1 | 211.2 |
| [O]CC1COCC1Cl | [O-]CC1COCC1Cl | 238.3 |